Calculated conformers (gas phase, atoms numbered as in the SMILES, hydrogens last, ±0.4 kJ/mol)

FCO[SiH2]c1cccs1:

| conformer | shape | relative energy (kJ/mol) |
| --- | --- | --- |
| 1 | F1-C2-O3-Si4 62°; C2-O3-Si4-C5 43°; O3-Si4-C5-C6 -108° | 0.00 |
| 2 | F1-C2-O3-Si4 -62°; C2-O3-Si4-C5 -43°; O3-Si4-C5-C6 -78° | 1.56 |
| 3 | F1-C2-O3-Si4 -64°; C2-O3-Si4-C5 94°; O3-Si4-C5-C6 -58° | 3.67 |
| 4 | F1-C2-O3-Si4 66°; C2-O3-Si4-C5 157°; O3-Si4-C5-C6 119° | 3.90 |
| 5 | F1-C2-O3-Si4 174°; C2-O3-Si4-C5 56°; O3-Si4-C5-C6 -113° | 9.83 |

F[SiH2]OCC(F)(F)F:

| conformer | shape | relative energy (kJ/mol) |
| --- | --- | --- |
| 1 | F1-Si2-O3-C4 -74°; Si2-O3-C4-C5 -152°; O3-C4-C5-F6 60° | 0.00 |
| 2 | F1-Si2-O3-C4 -43°; Si2-O3-C4-C5 -82°; O3-C4-C5-F6 -177° | 1.10 |
| 3 | F1-Si2-O3-C4 180°; Si2-O3-C4-C5 -180°; O3-C4-C5-F6 -61° | 9.33 |

F[SiH2]OC[SiH3]:

| conformer | shape | relative energy (kJ/mol) |
| --- | --- | --- |
| 1 | F1-Si2-O3-C4 -68°; Si2-O3-C4-Si5 -169° | 0.00 |
| 2 | F1-Si2-O3-C4 68°; Si2-O3-C4-Si5 -119° | 1.40 |
| 3 | F1-Si2-O3-C4 -180°; Si2-O3-C4-Si5 -180° | 7.33 |

Fc1ccc(CO[SiH2]Cl)cc1:

| conformer | shape | relative energy (kJ/mol) |
| --- | --- | --- |
| 1 | C4-C5-C6-O7 -102°; C5-C6-O7-Si8 56°; C6-O7-Si8-Cl9 52° | 0.00 |
| 2 | C4-C5-C6-O7 -65°; C5-C6-O7-Si8 -71°; C6-O7-Si8-Cl9 79° | 4.17 |
| 3 | C4-C5-C6-O7 75°; C5-C6-O7-Si8 115°; C6-O7-Si8-Cl9 -58° | 4.87 |
| 4 | C4-C5-C6-O7 -78°; C5-C6-O7-Si8 174°; C6-O7-Si8-Cl9 -62° | 4.96 |
| 5 | C4-C5-C6-O7 61°; C5-C6-O7-Si8 62°; C6-O7-Si8-Cl9 153° | 10.23 |

Fc1ccc(CO[SiH3])cc1:

| conformer | shape | relative energy (kJ/mol) |
| --- | --- | --- |
| 1 | C4-C5-C6-O7 -120°; C5-C6-O7-Si8 62° | 0.00 |
| 2 | C4-C5-C6-O7 -7°; C5-C6-O7-Si8 171° | 1.40 |
| 3 | C4-C5-C6-O7 -89°; C5-C6-O7-Si8 180° | 2.98 |

Fc1ccc([SiH2]OCC2CC2)cc1:

| conformer | shape | relative energy (kJ/mol) |
| --- | --- | --- |
| 1 | C4-C5-Si6-O7 128°; C5-Si6-O7-C8 -62°; Si6-O7-C8-C9 130°; O7-C8-C9-C10 -89° | 0.00 |
| 2 | C4-C5-Si6-O7 -132°; C5-Si6-O7-C8 56°; Si6-O7-C8-C9 -157°; O7-C8-C9-C10 153° | 0.33 |
| 3 | C4-C5-Si6-O7 -129°; C5-Si6-O7-C8 58°; Si6-O7-C8-C9 166°; O7-C8-C9-C10 151° | 1.63 |
| 4 | C4-C5-Si6-O7 -127°; C5-Si6-O7-C8 59°; Si6-O7-C8-C9 -169°; O7-C8-C9-C10 -82° | 1.82 |
| 5 | C4-C5-Si6-O7 -49°; C5-Si6-O7-C8 -57°; Si6-O7-C8-C9 -172°; O7-C8-C9-C10 37° | 2.39 |